Conformers (calculated, gas phase, atoms numbered as in the SMILES, hydrogens last, ±0.1 kcal/mol):

CC(=O)[C@@H]1C(=O)N[C@@H]1N:

conformer: shape, energy above the lowest (kcal/mol)
1: C1-C2-C4-C5 -93°; N7-C8-N9-H16 72°; hydrogen bond N9-H···O3 2.11 Å, 0.00
2: C1-C2-C4-C5 -39°; N7-C8-N9-H16 -174°, 0.92
3: C1-C2-C4-C5 -45°; N7-C8-N9-H16 94°; hydrogen bond N9-H···O3 2.10 Å, 1.68

COC(=O)[C@@](N)(C#N)Cc1ccncc1:

1: C1-O2-C3-O4 -2°; O2-C3-C5-N6 165°; C3-C5-N6-H19 164°; C3-C5-C9-C10 176°; C5-C9-C10-C11 87°, 0.00
2: C1-O2-C3-O4 1°; O2-C3-C5-N6 -52°; C3-C5-N6-H19 179°; C3-C5-C9-C10 178°; C5-C9-C10-C11 87°, 0.16
3: C1-O2-C3-O4 3°; O2-C3-C5-N6 -141°; C3-C5-N6-H19 73°; C3-C5-C9-C10 -52°; C5-C9-C10-C11 95°, 0.22
4: C1-O2-C3-O4 -2°; O2-C3-C5-N6 -180°; C3-C5-N6-H19 61°; C3-C5-C9-C10 61°; C5-C9-C10-C11 -90°, 0.24
5: C1-O2-C3-O4 2°; O2-C3-C5-N6 173°; C3-C5-N6-H19 150°; C3-C5-C9-C10 50°; C5-C9-C10-C11 -105°, 0.60